Computed enthalpies of isomers (isolated molecules, 298.15 K):

C3H4BrCl (±0.007 eV)

isomer: ΔH relative to the lowest isomer listed (eV)
Cl/C=C\CBr: 0.000
Cl/C=C/CBr: 0.017

C19H24N2OS (±0.04 eV)

C[C@@H](c1cc2[nH]ncc2c2c1CCCC2)[C@@H]1C[C@H]2SCC[C@H]2O1: 0.000
c1cc(S[C@@H]2CC[C@H]3CCCC[C@@H]3COC2)c2ccnnc2c1: 1.327

C11H10ClNO2 (±0.03 eV)

O=C1NC(=O)[C@@H](c2ccccc2)[C@@H]1CCl: 0.000
CC(=O)[C@@H]1C(=O)N[C@H]1c1ccc(Cl)cc1: 1.253
OCCc1cc(-c2ccc(Cl)cc2)on1: 2.370
OCCc1cc(-c2ccc(Cl)cc2)no1: 2.438
COCc1cc(-c2ccc(Cl)cc2)no1: 2.990

C9H18Si (±0.009 eV)

C[Si](C)(C)C/C=C\C1CC1: 0.000
C[Si](C)(C)C/C=C/C1CC1: 0.001

C7H10N4O2S (±0.01 eV)

NCN(C(=O)[C@@H]1C[C@@H]1O)c1cnns1: 0.000
NCN(C(=O)[C@@H]1C[C@H]1O)c1cnns1: 0.005

C3H4BrClS (±0.013 eV)

S=C(Br)CCCl: 0.000
S=C(CCl)CBr: 0.085

C13H16FN5O2S (±0.014 eV)

O=C(N[C@@H]1NCC[C@@H]1C(=O)c1nccnc1S)N[C@H]1C[C@@H]1F: 0.000
O=C(N[C@@H]1NCC[C@@H]1C(=O)c1nccnc1S)N[C@@H]1C[C@H]1F: 0.033
O=C(N[C@@H]1NCC[C@H]1C(=O)c1nccnc1S)N[C@@H]1C[C@H]1F: 0.081
O=C(N[C@@H]1NCC[C@@H]1C(=O)c1nccnc1S)N[C@@H]1C[C@@H]1F: 0.090

C11H9NO2 (±0.03 eV)

O=C(Oc1cc[nH]c1)c1ccccc1: 0.000
Oc1cccnc1Oc1ccccc1: 0.157
C#Cc1cccc(C(=O)CC(N)=O)c1: 0.898
C#Cc1cccc(NC(=O)CC=O)c1: 1.355
CC#C/C=C/c1ccc([N+](=O)[O-])cc1: 4.396